# Conformers of FC(F)[C@H]1CCC[C@@](C#Cc2cccc(Br)n2)(OC(F)(F)F)CO1 (computed, gas phase, atoms numbered as in the SMILES, hydrogens last, ±0.004 eV)

conformer	shape	ΔE (eV)
1	F1-C2-C4-C5 63°; C7-C8-O18-C19 -51°; C8-O18-C19-F20 78°	0.000
2	F1-C2-C4-C5 -49°; C7-C8-O18-C19 -156°; C8-O18-C19-F20 -44°	0.008
3	F1-C2-C4-C5 169°; C7-C8-O18-C19 168°; C8-O18-C19-F20 41°	0.027
4	F1-C2-C4-C5 -49°; C7-C8-O18-C19 175°; C8-O18-C19-F20 166°	0.032
5	F1-C2-C4-C5 52°; C7-C8-O18-C19 -85°; C8-O18-C19-F20 44°	0.058